# Heats of reaction (computed, gas phase, 298.15 K, machine-learned potential, ±0.7 kcal/mol)

reaction,reaction enthalpy (kcal/mol)
CC(C)(CCl)c1c[nH]c([N+](=O)[O-])n1 + Cl -> CC(C)(C)c1c[nH]c([N+](=O)[O-])n1 + ClCl,28.9
CC + CC(C)c1c[nH]c([N+](=O)[O-])n1 -> CC(C)(C)c1c[nH]c([N+](=O)[O-])n1 + C,-5.5
CC(C)(C)c1c[nH]c(N)n1 + 2 O -> CC(C)(C)c1c[nH]c([N+](=O)[O-])n1 + 3 [H][H],114.4
CC(C)(C)c1nc([N+](=O)[O-])[nH]c1Cl + Cl -> CC(C)(C)c1c[nH]c([N+](=O)[O-])n1 + ClCl,23.8
CC(C)(C)c1c[nH]c([N+](=O)[O-])n1 + O -> CC(C)(C)c1c[nH]cn1 + O[N+](=O)[O-],27.4
CC(C)(C)c1c[nH]c(Cl)n1 + Cl -> CC(C)(C)c1c[nH]cn1 + ClCl,27.8
CC + CC(C)c1c[nH]cn1 -> CC(C)(C)c1c[nH]cn1 + C,-5.4
CC(C)(CCl)c1c[nH]cn1 + Cl -> CC(C)(C)c1c[nH]cn1 + ClCl,29.4